Calculated reaction thermochemistry (isolated molecules, 298.15 K, ±0.04 eV)

reaction                                                                                                                         type                                                            ΔH (eV)  Gibbs energy of reaction (eV)
CN=NC(Cl)B(O)O + Cl (hydrogen chloride) ⇌ CN=NCB(O)O + ClCl (chlorine)                                                           reverse of the chlorination of a saturated carbon               1.132    1.103
OB(O)CN=NCCl + Cl (hydrogen chloride) ⇌ CN=NCB(O)O + ClCl (chlorine)                                                             reverse of the chlorination of a saturated carbon               1.171    1.153
CCCC#N + O=COCc1ccc([N+](=O)[O-])cc1 ⇌ N#CCCC(=O)OCc1ccc([N+](=O)[O-])cc1 + C (methane)                                          reverse of the exchange of groups with methane                  -0.371   -0.272
N#CCCC(=O)OCc1ccc([N+](=O)[O-])cc1Cl + Cl (hydrogen chloride) ⇌ N#CCCC(=O)OCc1ccc([N+](=O)[O-])cc1 + ClCl (chlorine)             reverse of the chlorination of the aromatic ring                1.230    1.168
N#CCC(Cl)C(=O)OCc1ccc([N+](=O)[O-])cc1 + Cl (hydrogen chloride) ⇌ N#CCCC(=O)OCc1ccc([N+](=O)[O-])cc1 + ClCl (chlorine)           reverse of the chlorination of a saturated carbon               1.050    0.984
NC(=O)CCC(=O)OCc1ccc([N+](=O)[O-])cc1 ⇌ N#CCCC(=O)OCc1ccc([N+](=O)[O-])cc1 + O (water)                                           reverse of the addition of water to the C≡N bond                0.896    0.370
N#CCCC(=O)OCc1ccc(N)cc1 + 2 O (water) ⇌ N#CCCC(=O)OCc1ccc([N+](=O)[O-])cc1 + 3 [H][H] (hydrogen)                                 reverse of the reduction of the nitro group with hydrogen       4.802    4.668
CC(=O)OCc1ccc([N+](=O)[O-])cc1 + CCC#N ⇌ N#CCCC(=O)OCc1ccc([N+](=O)[O-])cc1 + C (methane)                                        reverse of the exchange of groups with methane                  -0.059   0.062
N#CCCC(=O)OCc1ccc([N+](=O)[O-])c(Cl)c1 + Cl (hydrogen chloride) ⇌ N#CCCC(=O)OCc1ccc([N+](=O)[O-])cc1 + ClCl (chlorine)           reverse of the chlorination of the aromatic ring                0.954    0.922
N#CCCC(=O)OCc1ccc([N+](=O)[O-])c([N+](=O)[O-])c1 + O (water) ⇌ N#CCCC(=O)OCc1ccc([N+](=O)[O-])cc1 + O[N+](=O)[O-] (nitric acid)  reverse of the nitration of the aromatic ring with nitric acid  0.812    0.703
C=CCC(C(=O)NCC(=O)O)C(C)C ⇌ C#CCC(C(=O)NCC(=O)O)C(C)C + [H][H] (hydrogen)                                                        reverse of the hydrogenation of the C#C bond to C=C             1.731    1.302
C#CCC(C(=O)NCC(=O)OC)C(C)C + O (water) ⇌ C#CCC(C(=O)NCC(=O)O)C(C)C + CO (methanol)                                               reverse of the esterification with methanol                     0.200    0.107
C#CCC(C(=O)NCC(=O)O)C(C)CCl + Cl (hydrogen chloride) ⇌ C#CCC(C(=O)NCC(=O)O)C(C)C + ClCl (chlorine)                               reverse of the chlorination of a saturated carbon               1.107    1.055
C#CCC(C(=O)NCC(=O)NC)C(C)C + O (water) ⇌ C#CCC(C(=O)NCC(=O)O)C(C)C + CN (methylamine)                                            reverse of the condensation of the acid with methylamine        0.416    0.331
C#CCC(C(=O)NCC(=O)O)C(C)(C)Cl + Cl (hydrogen chloride) ⇌ C#CCC(C(=O)NCC(=O)O)C(C)C + ClCl (chlorine)                             reverse of the chlorination of a saturated carbon               1.361    1.269
C#CCC(C(=O)NC)C(C)C + O=C=O (carbon dioxide) ⇌ C#CCC(C(=O)NCC(=O)O)C(C)C                                                         reverse of the loss of carbon dioxide                           0.243    0.742
C#CCC (ethylacetylene) + CC(C)CC(=O)NCC(=O)O ⇌ C#CCC(C(=O)NCC(=O)O)C(C)C + C (methane)                                           reverse of the exchange of groups with methane                  -0.157   -0.040
C#CCC(C(=O)O)C(C)C + NCC(=O)O (glycine) ⇌ C#CCC(C(=O)NCC(=O)O)C(C)C + O (water)                                                  reverse of the hydrolysis of the C(=O)-N bond                   -0.306   -0.224